# Effects of one substituent, calculated (isolated molecules, 298.15 K, machine-learned potential, ±0.02 eV)

## Addition of methanol to the carbonyl group with CO

substituent	molecule	product	reaction enthalpy (eV)
nitro	CC(=O)C[N+](=O)[O-]	COC(C)(O)C[N+](=O)[O-]	-0.568
mercapto	CC(=O)CS	COC(C)(O)CS	-0.525
fluoromethyl	CC(=O)CCF	COC(C)(O)CCF	-0.449
phenyl	CC(=O)Cc1ccccc1	COC(C)(O)Cc1ccccc1	-0.447
isopropenyl	C=C(C)CC(C)=O	C=C(C)CC(C)(O)OC	-0.438
ethyl	CCCC(C)=O	CCCC(C)(O)OC	-0.360
2-hydroxyethyl	CC(=O)CCCO	COC(C)(O)CCCO	-0.359
tert-butyl	CC(=O)CC(C)(C)C	COC(C)(O)CC(C)(C)C	-0.251

## Bond dissociation enthalpy

substituent	molecule	product	bond dissociation enthalpy (eV)
chloro	NC(Cl)C(=O)OCCl	[NH2] + O=C([CH]Cl)OCCl	3.543
mercapto	NC(Cl)C(=O)OCS	[NH2] + O=C([CH]Cl)OCS	3.609
ethynyl	C#CCOC(=O)C(N)Cl	C#CCOC(=O)[CH]Cl + [NH2]	3.621
H	COC(=O)C(N)Cl	COC(=O)[CH]Cl + [NH2]	3.631
phenyl	NC(Cl)C(=O)OCc1ccccc1	[NH2] + O=C([CH]Cl)OCc1ccccc1	3.636
isopropyl	CC(C)COC(=O)C(N)Cl	CC(C)COC(=O)[CH]Cl + [NH2]	3.644
tert-butyl	CC(C)(C)COC(=O)C(N)Cl	CC(C)(C)COC(=O)[CH]Cl + [NH2]	3.653
carbamoyl	NC(=O)COC(=O)C(N)Cl	NC(=O)COC(=O)[CH]Cl + [NH2]	3.700

## Deprotonation enthalpy

substituent	molecule	product	deprotonation enthalpy (eV)
nitro	CC(C)(C)CNC[N+](=O)[O-]	CC(C)(C)CN[CH-][N+](=O)[O-]	15.393
formyl	CC(C)(C)CNCC=O	CC(C)(C)CN[CH-]C=O	15.616
acetyl	CC(=O)CNCC(C)(C)C	CC(=O)[CH-]NCC(C)(C)C	15.722
carboxy	CC(C)(C)CNCC(=O)O	CC(C)(C)CN[CH-]C(=O)O	15.906
methylsulfonyl	CC(C)(C)CNCS(C)(=O)=O	CC(C)(C)CN[CH-]S(C)(=O)=O	15.981
methoxycarbonyl	COC(=O)CNCC(C)(C)C	COC(=O)[CH-]NCC(C)(C)C	16.033
cyano	CC(C)(C)CNCC#N	CC(C)(C)CN[CH-]C#N	16.206
carbamoyl	CC(C)(C)CNCC(N)=O	CC(C)(C)CN[CH-]C(N)=O	16.230